Calculated proton affinity by substituent (isolated molecules, 298.15 K, machine-learned potential, ±0.5 kcal/mol)

substituent: molecule | product | proton affinity (kcal/mol)
H: O=C(O)CNC(F)F | O=C(O)C[NH2+]C(F)F | 200.0
vinyl: C=CC(NC(F)F)C(=O)O | C=CC([NH2+]C(F)F)C(=O)O | 204.1
phenyl: O=C(O)C(NC(F)F)c1ccccc1 | O=C(O)C([NH2+]C(F)F)c1ccccc1 | 207.7
trimethylsilyl: C[Si](C)(C)C(NC(F)F)C(=O)O | C[Si](C)(C)C([NH2+]C(F)F)C(=O)O | 210.1
benzyl: O=C(O)C(Cc1ccccc1)NC(F)F | O=C(O)C(Cc1ccccc1)[NH2+]C(F)F | 210.2